**Computed conformers (isolated molecules, atoms numbered as in the SMILES, hydrogens last, from a machine-learned potential, ±0.4 kJ/mol)**

C#CC/C(=N\Cc1ccc(OC)cc1)OC:

| conformer | shape | energy above the lowest (kJ/mol) |
| --- | --- | --- |
| 1 | C2-C3-C4-N5 -76°; C4-N5-C6-C7 -81°; N5-C6-C7-C8 -43°; C9-C10-O11-C12 -179°; C3-C4-O15-C16 -179° | 0.0 |
| 2 | C2-C3-C4-N5 -79°; C4-N5-C6-C7 -83°; N5-C6-C7-C8 -39°; C9-C10-O11-C12 0°; C3-C4-O15-C16 -179° | 0.5 |
| 3 | C2-C3-C4-N5 -74°; C4-N5-C6-C7 -175°; N5-C6-C7-C8 -179°; C9-C10-O11-C12 180°; C3-C4-O15-C16 -178° | 2.9 |
| 4 | C2-C3-C4-N5 -77°; C4-N5-C6-C7 176°; N5-C6-C7-C8 29°; C9-C10-O11-C12 180°; C3-C4-O15-C16 -178° | 3.6 |

C#CC/C(=N/Cc1cccs1)OC:

| conformer | shape | energy above the lowest (kJ/mol) |
| --- | --- | --- |
| 1 | C2-C3-C4-N5 -114°; C4-N5-C6-C7 81°; N5-C6-C7-C8 -105°; C3-C4-O12-C13 20° | 0.0 |
| 2 | C2-C3-C4-N5 -111°; C4-N5-C6-C7 178°; N5-C6-C7-C8 3°; C3-C4-O12-C13 12° | 0.4 |
| 3 | C2-C3-C4-N5 -111°; C4-N5-C6-C7 -86°; N5-C6-C7-C8 98°; C3-C4-O12-C13 17° | 0.8 |
| 4 | C2-C3-C4-N5 -110°; C4-N5-C6-C7 -83°; N5-C6-C7-C8 114°; C3-C4-O12-C13 13° | 0.8 |